# Calculated tautomeric equilibria (gas phase, 298.15 K, machine-learned potential, ±0.4 kcal/mol)

tautomer A: tautomer B | ΔH (A to B) (kcal/mol) | ΔG (A to B) (kcal/mol)
O=c1ncc(S)c[nH]1: Oc1ncc(S)cn1 | -2.9 | -2.8
OC1=NCC(=S)C=N1: Oc1ncc(S)cn1 | -26.6 | -26.8
O=C1N=CC(=S)CN1: Oc1ncc(S)cn1 | -20.1 | -19.7
S=c1ncc(S)c[nH]1: Sc1cnc(S)nc1 | -7.3 | -7.8
S=C1C=NC(=S)NC1: Sc1cnc(S)nc1 | -23.9 | -24.3
S=C1C=NC(S)=NC1: Sc1cnc(S)nc1 | -26.2 | -26.7